# Bond lengths and angles, computed (gas phase, atoms numbered as in the SMILES, hydrogens last)

## C=C[C@@H](O)OC/C=C\OC(F)(F)F

bond: length (Å)
C1=C2: 1.330
C2-C3: 1.498
C3-O4: 1.410
C3-O5: 1.400
O5-C6: 1.426
C6-C7: 1.496
C7=C8: 1.327
C8-O9: 1.387
O9-C10: 1.347
C10-F11: 1.334
C10-F12: 1.335
C10-F13: 1.316
C1-H14: 1.079
C1-H15: 1.080
C2-H16: 1.083
C3-H17: 1.094
O4-H18: 0.962
C6-H19: 1.089
C6-H20: 1.088
C7-H21: 1.081
C8-H22: 1.079

angle: value (degrees)
C1-C2-C3: 124.7
C2-C3-O4: 110.9
C2-C3-O5: 109.0
O4-C3-O5: 111.7
C3-O5-C6: 112.8
O5-C6-C7: 111.0
C6-C7-C8: 125.1
C7-C8-O9: 120.3
C8-O9-C10: 115.5
O9-C10-F11: 112.2
O9-C10-F12: 112.1
O9-C10-F13: 108.1
F11-C10-F12: 106.9
F11-C10-F13: 108.9

## C=C[C@@H](O)OC/C=C/S

bond: length (Å)
C1=C2: 1.330
C2-C3: 1.500
C3-O4: 1.401
C3-O5: 1.407
O5-C6: 1.429
C6-C7: 1.495
C7=C8: 1.335
C8-S9: 1.750
C1-H10: 1.080
C1-H11: 1.081
C2-H12: 1.082
C3-H13: 1.094
O4-H14: 0.963
C6-H15: 1.091
C6-H16: 1.088
C7-H17: 1.084
C8-H18: 1.084
S9-H19: 1.338

angle: value (degrees)
C1-C2-C3: 123.7
C2-C3-O4: 113.5
C2-C3-O5: 106.2
O4-C3-O5: 111.9
C3-O5-C6: 113.1
O5-C6-C7: 112.0
C6-C7-C8: 122.2
C7-C8-S9: 127.6

## C=C[C@@H](OC)OC/C=C/CF

bond: length (Å)
C1=C2: 1.330
C2-C3: 1.501
C3-O4: 1.408
O4-C5: 1.420
C3-O6: 1.397
O6-C7: 1.415
C7-C8: 1.491
C8=C9: 1.329
C9-C10: 1.489
C10-F11: 1.384
C1-H12: 1.080
C1-H13: 1.080
C2-H14: 1.083
C3-H15: 1.096
C5-H16: 1.085
C5-H17: 1.091
C5-H18: 1.091
C7-H19: 1.097
C7-H20: 1.094
C8-H21: 1.083
C9-H22: 1.083
C10-H23: 1.091
C10-H24: 1.091

angle: value (degrees)
C1-C2-C3: 124.8
C2-C3-O4: 111.9
C2-C3-O6: 109.0
O4-C3-O6: 112.4
C3-O4-C5: 113.8
C3-O6-C7: 112.7
O6-C7-C8: 110.1
C7-C8-C9: 124.3
C8-C9-C10: 124.1
C9-C10-F11: 111.6

## C=C[C@@H](OC)OC/C=C\Cl

bond: length (Å)
C1=C2: 1.330
C2-C3: 1.500
C3-O4: 1.407
O4-C5: 1.420
C3-O6: 1.402
O6-C7: 1.425
C7-C8: 1.495
C8=C9: 1.330
C9-Cl10: 1.727
C1-H11: 1.080
C1-H12: 1.080
C2-H13: 1.083
C3-H14: 1.094
C5-H15: 1.091
C5-H16: 1.086
C5-H17: 1.090
C7-H18: 1.090
C7-H19: 1.089
C8-H20: 1.083
C9-H21: 1.078

angle: value (degrees)
C1-C2-C3: 125.0
C2-C3-O4: 112.1
C2-C3-O6: 109.0
O4-C3-O6: 112.0
C3-O4-C5: 113.9
C3-O6-C7: 112.6
O6-C7-C8: 110.8
C7-C8-C9: 126.5
C8-C9-Cl10: 124.0